# Bond strengths (computed, isolated molecules, 298.15 K, some bonds left out, from a machine-learned potential, ±0.5 kcal/mol)

## ON=Cc1cccc(C(F)F)c1

| bond | radicals formed | bond dissociation enthalpy (kcal/mol) |
| --- | --- | --- |
| N-O | [OH] (hydroxyl radical) + [N]=Cc1cccc(C(F)F)c1 | 63.1 |
| C-C | [CH]=NO + FC(F)c1c[c]ccc1 | 112.3 |
| C-C | ON=Cc1c[c]ccc1 + F[CH]F | 105.6 |
| C-F | ON=Cc1cccc([CH]F)c1 + [F] (fluorine atom) | 107.5 |
| O-H | [O]N=Cc1cccc(C(F)F)c1 + [H] (hydrogen atom) | 83.2 |
| C-H | ON=Cc1[c]ccc(C(F)F)c1 + [H] (hydrogen atom) | 113.6 |
| C-H | ON=Cc1c[c]cc(C(F)F)c1 + [H] (hydrogen atom) | 113.1 |
| C-H | ON=Cc1cc[c]c(C(F)F)c1 + [H] (hydrogen atom) | 113.5 |
| C-H | ON=Cc1cccc([C](F)F)c1 + [H] (hydrogen atom) | 93.6 |
| C-H | ON=Cc1[c]c(C(F)F)ccc1 + [H] (hydrogen atom) | 113.9 |

## ON=Cc1cccc(O)c1

| bond | radicals formed | bond dissociation enthalpy (kcal/mol) |
| --- | --- | --- |
| N-O | [OH] (hydroxyl radical) + [N]=Cc1cccc(O)c1 | 62.9 |
| C-C | [CH]=NO + Oc1c[c]ccc1 | 112.5 |
| C-O | ON=Cc1c[c]ccc1 + [OH] (hydroxyl radical) | 111.9 |
| O-H | [O]N=Cc1cccc(O)c1 + [H] (hydrogen atom) | 83.0 |
| C-H | ON=Cc1[c]ccc(O)c1 + [H] (hydrogen atom) | 114.2 |
| C-H | ON=Cc1c[c]cc(O)c1 + [H] (hydrogen atom) | 113.0 |
| C-H | ON=Cc1cc[c]c(O)c1 + [H] (hydrogen atom) | 114.0 |
| O-H | [O]c1cccc(C=NO)c1 + [H] (hydrogen atom) | 88.2 |
| C-H | ON=Cc1[c]c(O)ccc1 + [H] (hydrogen atom) | 114.5 |

## ON=Cc1cccc(OC(F)(F)F)c1

| bond | radicals formed | bond dissociation enthalpy (kcal/mol) |
| --- | --- | --- |
| N-O | [OH] (hydroxyl radical) + [N]=Cc1cccc(OC(F)(F)F)c1 | 63.5 |
| C-C | [CH]=NO + FC(F)(F)Oc1c[c]ccc1 | 112.4 |
| C-O | ON=Cc1c[c]ccc1 + [O]C(F)(F)F | 110.1 |
| C-O | [O]c1cccc(C=NO)c1 + F[C](F)F | 81.5 |
| C-F | ON=Cc1cccc(O[C](F)F)c1 + [F] (fluorine atom) | 127.0 |
| O-H | [O]N=Cc1cccc(OC(F)(F)F)c1 + [H] (hydrogen atom) | 83.5 |
| C-H | ON=Cc1[c]ccc(OC(F)(F)F)c1 + [H] (hydrogen atom) | 113.7 |
| C-H | ON=Cc1c[c]cc(OC(F)(F)F)c1 + [H] (hydrogen atom) | 113.4 |
| C-H | ON=Cc1cc[c]c(OC(F)(F)F)c1 + [H] (hydrogen atom) | 114.4 |
| C-H | ON=Cc1[c]c(OC(F)(F)F)ccc1 + [H] (hydrogen atom) | 114.8 |

## ON=Cc1cccnc1

| bond | radicals formed | bond dissociation enthalpy (kcal/mol) |
| --- | --- | --- |
| N-O | [OH] (hydroxyl radical) + [N]=Cc1cccnc1 | 63.2 |
| C-C | [CH]=NO + [c]1cccnc1 | 112.3 |
| O-H | [O]N=Cc1cccnc1 + [H] (hydrogen atom) | 83.2 |
| C-H | ON=[C]c1cccnc1 + [H] (hydrogen atom) | 104.4 |
| C-H | ON=Cc1[c]ccnc1 + [H] (hydrogen atom) | 113.1 |
| C-H | ON=Cc1c[c]cnc1 + [H] (hydrogen atom) | 113.3 |
| C-H | ON=Cc1cc[c]nc1 + [H] (hydrogen atom) | 107.6 |
| C-H | ON=Cc1[c]nccc1 + [H] (hydrogen atom) | 107.2 |

## ON=Cc1cccnn1

| bond | radicals formed | bond dissociation enthalpy (kcal/mol) |
| --- | --- | --- |
| N-O | [OH] (hydroxyl radical) + [N]=Cc1cccnn1 | 63.4 |
| C-C | [CH]=NO + [c]1cccnn1 | 109.3 |
| O-H | [O]N=Cc1cccnn1 + [H] (hydrogen atom) | 83.5 |
| C-H | ON=[C]c1cccnn1 + [H] (hydrogen atom) | 107.4 |
| C-H | ON=Cc1[c]ccnn1 + [H] (hydrogen atom) | 112.5 |
| C-H | ON=Cc1c[c]cnn1 + [H] (hydrogen atom) | 111.7 |
| C-H | ON=Cc1cc[c]nn1 + [H] (hydrogen atom) | 109.2 |

## ON=Cc1ccnc2ccc(NCc3ccccc3)nc12

| bond | radicals formed | bond dissociation enthalpy (kcal/mol) |
| --- | --- | --- |
| N-O | [OH] (hydroxyl radical) + [N]=Cc1ccnc2ccc(NCc3ccccc3)nc12 | 62.8 |
| C-C | [CH]=NO + [c]1ccnc2ccc(NCc3ccccc3)nc12 | 113.9 |
| C-N | ON=Cc1ccnc2cc[c]nc12 + [NH]Cc1ccccc1 | 104.4 |
| C-N | [NH]c1ccc2nccc(C=NO)c2n1 + [CH2]c1ccccc1 (benzyl radical) | 67.9 |
| C-C | [CH2]Nc1ccc2nccc(C=NO)c2n1 + [c]1ccccc1 (phenyl radical) | 94.5 |
| O-H | [O]N=Cc1ccnc2ccc(NCc3ccccc3)nc12 + [H] (hydrogen atom) | 82.3 |
| C-H | ON=[C]c1ccnc2ccc(NCc3ccccc3)nc12 + [H] (hydrogen atom) | 102.5 |
| C-H | ON=Cc1[c]cnc2ccc(NCc3ccccc3)nc12 + [H] (hydrogen atom) | 114.1 |
| C-H | ON=Cc1c[c]nc2ccc(NCc3ccccc3)nc12 + [H] (hydrogen atom) | 107.4 |
| C-H | ON=Cc1ccnc2[c]cc(NCc3ccccc3)nc12 + [H] (hydrogen atom) | 114.4 |
| C-H | ON=Cc1ccnc2c[c]c(NCc3ccccc3)nc12 + [H] (hydrogen atom) | 112.2 |
| N-H | ON=Cc1ccnc2ccc([N]Cc3ccccc3)nc12 + [H] (hydrogen atom) | 94.8 |
| C-H | ON=Cc1ccnc2ccc(N[CH]c3ccccc3)nc12 + [H] (hydrogen atom) | 80.8 |
| C-H | ON=Cc1ccnc2ccc(NCc3[c]cccc3)nc12 + [H] (hydrogen atom) | 112.4 |
| C-H | ON=Cc1ccnc2ccc(NCc3c[c]ccc3)nc12 + [H] (hydrogen atom) | 112.4 |
| C-H | ON=Cc1ccnc2ccc(NCc3cc[c]cc3)nc12 + [H] (hydrogen atom) | 112.9 |

## ON=Cc1ccncc1Cc1ccccn1

| bond | radicals formed | bond dissociation enthalpy (kcal/mol) |
| --- | --- | --- |
| N-O | [OH] (hydroxyl radical) + [N]=Cc1ccncc1Cc1ccccn1 | 62.8 |
| C-C | [CH]=NO + [c]1ccncc1Cc1ccccn1 | 111.2 |
| C-C | ON=Cc1[c]cncc1 + [CH2]c1ccccn1 | 93.1 |
| C-C | [CH2]c1cnccc1C=NO + [c]1ccccn1 | 87.8 |
| O-H | [O]N=Cc1ccncc1Cc1ccccn1 + [H] (hydrogen atom) | 82.3 |
| C-H | ON=[C]c1ccncc1Cc1ccccn1 + [H] (hydrogen atom) | 103.1 |
| C-H | ON=Cc1[c]cncc1Cc1ccccn1 + [H] (hydrogen atom) | 114.2 |
| C-H | ON=Cc1c[c]ncc1Cc1ccccn1 + [H] (hydrogen atom) | 108.0 |
| C-H | ON=Cc1ccn[c]c1Cc1ccccn1 + [H] (hydrogen atom) | 106.9 |
| C-H | ON=Cc1ccncc1[CH]c1ccccn1 + [H] (hydrogen atom) | 85.8 |
| C-H | ON=Cc1ccncc1Cc1[c]cccn1 + [H] (hydrogen atom) | 113.1 |
| C-H | ON=Cc1ccncc1Cc1c[c]ccn1 + [H] (hydrogen atom) | 112.1 |
| C-H | ON=Cc1ccncc1Cc1cc[c]cn1 + [H] (hydrogen atom) | 113.7 |
| C-H | ON=Cc1ccncc1Cc1ccc[c]n1 + [H] (hydrogen atom) | 107.8 |

## ON=Cc1ccnnc1

| bond | radicals formed | bond dissociation enthalpy (kcal/mol) |
| --- | --- | --- |
| N-O | [OH] (hydroxyl radical) + [N]=Cc1ccnnc1 | 64.0 |
| C-C | [CH]=NO + [c]1ccnnc1 | 110.0 |
| O-H | [O]N=Cc1ccnnc1 + [H] (hydrogen atom) | 83.0 |
| C-H | ON=Cc1[c]cnnc1 + [H] (hydrogen atom) | 111.9 |
| C-H | ON=Cc1c[c]nnc1 + [H] (hydrogen atom) | 109.0 |
| C-H | ON=Cc1[c]nncc1 + [H] (hydrogen atom) | 108.6 |